**Vibrations of CC(=O)NC1CCN(N)CC1, C7H15N3O, computed (isolated molecules, harmonic)**

Harmonic vibrations (cm^-1): 45, 54, 70, 85, 173, 236, 266, 284, 306, 340, 389, 396, 412, 448, 486, 510, 600, 624, 678, 792, 826, 874, 934, 956, 975, 1000, 1015, 1031, 1052, 1059, 1138, 1140, 1145, 1180, 1186, 1221, 1256, 1280, 1296, 1306, 1332, 1344, 1365, 1380, 1393, 1403, 1416, 1421, 1479, 1480, 1494, 1496, 1499, 1514, 1547, 1665, 1742, 2910, 2922, 3026, 3040, 3056, 3058, 3079, 3088, 3107, 3115, 3135, 3154, 3377, 3551, 3647
Zero-point energy: 144.8 kcal/mol
Entropy at 298.15 K (vibrations below 60 cm^-1 counted as 60): 445.6 J/(mol K)
Rotational constants (GHz): 3.119, 0.514, 0.476